## Geometry, calculated (gas phase, Å, at the energy minimum)

### CS(=O)(=O)[C@H]1CC[C@H](NN)C1, C6H14N2O2S

Rotational constants (GHz): 2.345, 0.532, 0.511

25
CS(=O)(=O)[C@H]1CC[C@H](NN)C1 C6H14N2O2S
O -2.5409 1.6417 -1.3210
S -2.2764 0.6276 -0.3402
O -2.6661 -0.7304 -0.6031
C -0.5345 0.6498 0.0167
H 0.5081 -0.0101 1.7865
H 1.4114 -2.0142 0.7600
H 3.4975 -0.8857 0.9482
C -3.0375 1.1321 1.1731
C -0.1131 -0.4523 1.0113
H 0.5745 1.2855 -1.7704
H -2.7075 2.1378 1.4176
N 2.4223 0.2374 -0.2852
H 1.7305 -1.1547 -1.7335
H -2.7923 0.4285 1.9630
C 0.2270 0.3692 -1.2975
C 0.6968 -1.4420 0.1701
H -0.9659 -0.9346 1.4853
H -4.1074 1.1231 0.9790
H 2.6999 0.9585 -0.9371
H -0.4205 -0.1459 -2.0076
H 3.7256 -1.2683 -0.6230
H 0.0271 -2.1454 -0.3252
N 3.6054 -0.4923 0.0242
C 1.3591 -0.5643 -0.8845
H -0.3228 1.6489 0.3933

### NC(=O)c1ccc(C=O)c(N[C@]23CCCC[C@H]2SC3)n1, C14H17N3O2S

Rotational constants (GHz): 0.428, 0.268, 0.184

37
NC(=O)c1ccc(C=O)c(N[C@]23CCCC[C@H]2SC3)n1 C14H17N3O2S
C 2.5402 0.5160 1.5258
C -3.6309 0.3674 -0.7638
C 3.5727 1.1039 -0.5162
H -2.2612 1.8812 -0.1318
H -3.2671 1.2841 1.1709
H -4.3392 1.1217 -1.1065
S -1.9067 -1.3833 1.7948
C -1.5674 0.0693 0.7092
H -2.5688 -2.0643 -0.9792
H 3.3144 1.1637 -3.0994
H 1.3902 -0.1675 4.5764
H -1.3653 -1.7841 -2.2265
H -4.2113 -0.4491 -0.3271
O 1.4762 0.3837 -3.3492
C 1.3623 0.1349 -0.4143
C -0.6651 -2.0486 0.6187
H -2.1992 0.6299 -2.3554
N 1.4374 0.0753 0.9217
H 4.4966 1.3749 1.4346
C -0.9186 -0.8678 -0.3448
O 3.5235 0.8156 3.6710
H -0.9155 -3.0260 0.2121
C 3.6437 1.0415 0.8663
C -2.8052 -0.1728 -1.9243
C 2.4398 0.6571 -1.1877
N 0.2412 -0.3173 -1.0176
C -1.9212 -1.3037 -1.4180
H 0.3278 -2.0515 1.0537
C 2.5604 0.4291 3.0329
C -2.7098 0.9737 0.2849
H 4.3973 1.5017 -1.0951
H -3.4509 -0.5461 -2.7193
N 1.4463 -0.0999 3.5777
H -0.7971 0.6586 1.1966
H 0.2501 -0.2562 -2.0274
C 2.4053 0.7393 -2.6418
H 0.6752 -0.3844 2.9979

### ONc1c(Cc2cccc3[nH]cnc23)ccc2c1NCN2, C15H15N5O

Rotational constants (GHz): 0.643, 0.199, 0.178

36
ONc1c(Cc2cccc3[nH]cnc23)ccc2c1NCN2 C15H15N5O
C -2.3983 -0.2101 1.1196
H 0.0146 1.1966 2.7845
C -1.5348 -4.2790 -0.7778
C -1.3571 -2.0257 -0.6394
H 4.6080 2.8266 -0.6175
H -1.5783 2.1970 0.9289
H 0.4041 -1.2026 -2.1218
N 0.1571 -0.3850 -1.5793
H -0.9836 2.0889 -0.7193
C -0.8856 -0.7239 -0.6901
N 3.6226 2.6426 -0.6139
H -1.8850 -5.0439 -1.4650
H -3.5273 -3.9416 -0.2834
H -3.5981 -1.8315 1.9057
N 1.5503 2.4173 -1.4047
C -1.4201 0.2078 0.2198
C 2.7904 2.7084 -1.6913
O -0.2657 0.5909 -2.5411
C 2.1094 1.6380 2.6140
C -2.3106 -2.4319 0.2906
C 3.1646 2.0263 1.8037
C 1.5545 2.1320 -0.0432
C -0.9217 1.6319 0.2658
H -2.8029 0.5186 1.8103
H 0.3352 1.3348 -2.3482
H 4.1680 2.1301 2.1906
H -0.7376 -4.6868 -0.1575
H 3.1524 2.9718 -2.6708
N -2.6070 -3.8145 0.1189
H -1.4214 -2.9981 -2.4027
C 0.8051 1.5050 2.1121
C -2.8521 -1.5304 1.1845
C 2.8528 2.2664 0.4693
H 2.2927 1.4347 3.6594
N -0.9857 -3.1119 -1.4931
C 0.4913 1.7511 0.7826

### COC[C@@H]1C=C[C@H](S)C=C1, C8H12OS

Rotational constants (GHz): 1.536, 0.923, 0.740

22
COC[C@@H]1C=C[C@H](S)C=C1 C8H12OS
H -0.7696 2.2143 0.6617
H 2.4131 0.0585 0.9526
C 0.0555 -0.3554 -2.1336
C -1.9255 0.4246 2.1273
S -0.5369 -2.7784 -1.0126
H 1.4286 1.9604 -0.3143
H -0.5148 -0.4779 -3.0450
H 0.3855 1.5499 1.8349
H -1.4208 0.6178 3.0789
H 2.3363 -2.0796 -0.1736
C 1.6872 -1.2733 -0.4887
H -1.0333 -1.9521 -0.0813
H -2.5242 -0.4774 2.2170
H 1.2279 -2.1194 -2.3940
O -0.9936 0.2119 1.0925
H -0.4431 1.6665 -1.9301
C 1.7246 -0.0941 0.1299
C 0.8239 1.0506 -0.2238
H -2.5813 1.2704 1.8994
C -0.1624 1.3336 0.9087
C 0.7269 -1.5741 -1.5918
C 0.0961 0.8234 -1.5143